## Calculated conformers (gas phase, atoms numbered as in the SMILES, hydrogens last, ±0.004 eV)

### N[C@@H]1CCC[C@H](S)C1

| conformer | shape | relative energy (eV) |
| --- | --- | --- |
| 1 | H9-N1-C2-C3 -179°; C5-C6-S7-H19 -64°; N1 on C2 equatorial; S7 on C6 equatorial | 0.000 |
| 2 | H9-N1-C2-C3 63°; C5-C6-S7-H19 -64°; N1 on C2 equatorial; S7 on C6 equatorial | 0.010 |
| 3 | H9-N1-C2-C3 -179°; C5-C6-S7-H19 59°; N1 on C2 equatorial; S7 on C6 equatorial | 0.013 |
| 4 | H9-N1-C2-C3 -179°; C5-C6-S7-H19 -76°; N1 on C2 axial; S7 on C6 axial | 0.073 |
| 5 | H9-N1-C2-C3 65°; C5-C6-S7-H19 63°; N1 on C2 axial; S7 on C6 axial | 0.127 |

### NC[C@@H]1CCC[C@@H](Br)C1

| conformer | shape | relative energy (eV) |
| --- | --- | --- |
| 1 | H10-N1-C2-C3 65°; N1-C2-C3-C4 -177°; C2 on C3 equatorial; Br8 on C7 axial | 0.000 |
| 2 | H10-N1-C2-C3 -56°; N1-C2-C3-C4 -62°; C2 on C3 equatorial; Br8 on C7 axial | 0.011 |
| 3 | H10-N1-C2-C3 -165°; N1-C2-C3-C4 64°; C2 on C3 equatorial; Br8 on C7 axial | 0.027 |
| 4 | H10-N1-C2-C3 61°; N1-C2-C3-C4 62°; C2 on C3 equatorial; Br8 on C7 axial | 0.039 |
| 5 | H10-N1-C2-C3 53°; N1-C2-C3-C4 -174°; C2 on C3 axial; Br8 on C7 equatorial | 0.074 |

### NC[C@@H]1CCC[C@H](Br)C1

| conformer | shape | relative energy (eV) |
| --- | --- | --- |
| 1 | H10-N1-C2-C3 168°; N1-C2-C3-C4 -174°; C2 on C3 equatorial; Br8 on C7 equatorial | 0.000 |
| 2 | H10-N1-C2-C3 -70°; N1-C2-C3-C4 -63°; C2 on C3 equatorial; Br8 on C7 equatorial | 0.000 |
| 3 | H10-N1-C2-C3 55°; N1-C2-C3-C4 -175°; C2 on C3 equatorial; Br8 on C7 equatorial | 0.005 |
| 4 | H10-N1-C2-C3 62°; N1-C2-C3-C4 -62°; C2 on C3 equatorial; Br8 on C7 equatorial | 0.007 |
| 5 | H10-N1-C2-C3 61°; N1-C2-C3-C4 63°; C2 on C3 equatorial; Br8 on C7 equatorial | 0.026 |

### NC[C@@H]1CCC[C@@H](C(=O)O)C1

| conformer | shape | relative energy (eV) |
| --- | --- | --- |
| 1 | H12-N1-C2-C3 -68°; N1-C2-C3-C4 -63°; C6-C7-C8-O9 130°; C7-C8-O10-H24 -178°; C2 on C3 equatorial; C8 on C7 axial | 0.000 |
| 2 | H12-N1-C2-C3 55°; N1-C2-C3-C4 -174°; C6-C7-C8-O9 132°; C7-C8-O10-H24 -178°; C2 on C3 equatorial; C8 on C7 axial | 0.000 |
| 3 | H12-N1-C2-C3 56°; N1-C2-C3-C4 -174°; C6-C7-C8-O9 -8°; C7-C8-O10-H24 178°; C2 on C3 equatorial; C8 on C7 axial | 0.005 |
| 4 | H12-N1-C2-C3 -75°; N1-C2-C3-C4 61°; C6-C7-C8-O9 -6°; C7-C8-O10-H24 178°; C2 on C3 equatorial; C8 on C7 axial | 0.018 |
| 5 | H12-N1-C2-C3 61°; N1-C2-C3-C4 63°; C6-C7-C8-O9 132°; C7-C8-O10-H24 -178°; C2 on C3 equatorial; C8 on C7 axial | 0.033 |

### NC[C@@H]1CCC[C@H](C(=O)O)C1

| conformer | shape | relative energy (eV) |
| --- | --- | --- |
| 1 | H12-N1-C2-C3 -173°; N1-C2-C3-C4 -174°; C6-C7-C8-O9 -23°; C7-C8-O10-H24 177°; C2 on C3 equatorial; C8 on C7 equatorial | 0.000 |
| 2 | H12-N1-C2-C3 -71°; N1-C2-C3-C4 -63°; C6-C7-C8-O9 -108°; C7-C8-O10-H24 -178°; C2 on C3 equatorial; C8 on C7 equatorial | 0.002 |
| 3 | H12-N1-C2-C3 -170°; N1-C2-C3-C4 -63°; C6-C7-C8-O9 -17°; C7-C8-O10-H24 178°; C2 on C3 equatorial; C8 on C7 equatorial | 0.004 |
| 4 | H12-N1-C2-C3 -62°; N1-C2-C3-C4 -174°; C6-C7-C8-O9 -13°; C7-C8-O10-H24 179°; C2 on C3 equatorial; C8 on C7 equatorial | 0.006 |
| 5 | H12-N1-C2-C3 61°; N1-C2-C3-C4 -62°; C6-C7-C8-O9 -108°; C7-C8-O10-H24 -179°; C2 on C3 equatorial; C8 on C7 equatorial | 0.008 |

### NC[C@@H]1CCC[C@@H](C(N)=O)C1

| conformer | shape | relative energy (eV) |
| --- | --- | --- |
| 1 | H12-N1-C2-C3 -169°; N1-C2-C3-C4 -170°; C6-C7-C8-N9 160°; C7-C8-N9-H24 -178°; C2 on C3 equatorial; C8 on C7 axial | 0.000 |
| 2 | H12-N1-C2-C3 177°; N1-C2-C3-C4 -177°; C6-C7-C8-N9 -59°; C7-C8-N9-H24 -13°; C2 on C3 equatorial; C8 on C7 axial | 0.044 |
| 3 | H12-N1-C2-C3 54°; N1-C2-C3-C4 -173°; C6-C7-C8-N9 177°; C7-C8-N9-H24 15°; C2 on C3 equatorial; C8 on C7 axial | 0.050 |
| 4 | H12-N1-C2-C3 -171°; N1-C2-C3-C4 -62°; C6-C7-C8-N9 173°; C7-C8-N9-H24 10°; C2 on C3 equatorial; C8 on C7 axial | 0.057 |
| 5 | H12-N1-C2-C3 -168°; N1-C2-C3-C4 -60°; C6-C7-C8-N9 -47°; C7-C8-N9-H24 -11°; C2 on C3 equatorial; C8 on C7 axial | 0.062 |